Calculated conformers (isolated molecules, atoms numbered as in the SMILES, hydrogens last, machine-learned potential, ±0.4 kJ/mol):

C(Cc1nnn[nH]1)C[C@@H]1CCSC[C@@H]2CCC[C@H]2C1:

conformer  shape                                                                    energy above the lowest (kJ/mol)
1          C8-C1-C2-C3 51°; C1-C2-C3-N4 79°; C2-C1-C8-C9 54°; C1-C8-C9-C10 -160°    0.0
2          C8-C1-C2-C3 -49°; C1-C2-C3-N4 -56°; C2-C1-C8-C9 -44°; C1-C8-C9-C10 -56°  4.0
3          C8-C1-C2-C3 56°; C1-C2-C3-N4 -121°; C2-C1-C8-C9 -92°; C1-C8-C9-C10 -76°  9.1
4          C8-C1-C2-C3 -175°; C1-C2-C3-N4 68°; C2-C1-C8-C9 -55°; C1-C8-C9-C10 -62°  17.8
5          C8-C1-C2-C3 -87°; C1-C2-C3-N4 131°; C2-C1-C8-C9 62°; C1-C8-C9-C10 -175°  18.3

O=C(/C=C\[C@@H](O)Cl)C1CC1:

conformer  shape                                                                                                  energy above the lowest (kJ/mol)
1          O1-C2-C3-C4 -1°; C3-C4-C5-O6 -27°; C4-C5-O6-H14 42°; O1-C2-C8-C9 -34°; hydrogen bond O6-H···O1 1.67 Å  0.0
2          O1-C2-C3-C4 8°; C3-C4-C5-O6 -34°; C4-C5-O6-H14 45°; O1-C2-C8-C9 33°; hydrogen bond O6-H···O1 1.67 Å    0.1
3          O1-C2-C3-C4 5°; C3-C4-C5-O6 144°; C4-C5-O6-H14 -177°; O1-C2-C8-C9 -32°                                 10.6
4          O1-C2-C3-C4 10°; C3-C4-C5-O6 141°; C4-C5-O6-H14 -177°; O1-C2-C8-C9 -32°                                10.6

OC[C@@H](C[C@@H]1OCSc2nncnc21)c1ccsc1:

conformer  shape                                                                                                                         energy above the lowest (kJ/mol)
1          H20-O1-C2-C3 54°; O1-C2-C3-C4 174°; C2-C3-C4-C5 -180°; C3-C4-C5-O6 48°; C2-C3-C15-C16 -63°                                    0.0
2          H20-O1-C2-C3 -174°; O1-C2-C3-C4 -58°; C2-C3-C4-C5 -176°; C3-C4-C5-O6 48°; C2-C3-C15-C16 -65°                                  5.4
3          H20-O1-C2-C3 -60°; O1-C2-C3-C4 -55°; C2-C3-C4-C5 -53°; C3-C4-C5-O6 -53°; C2-C3-C15-C16 80°                                    11.0
4          H20-O1-C2-C3 -78°; O1-C2-C3-C4 52°; C2-C3-C4-C5 59°; C3-C4-C5-O6 -78°; C2-C3-C15-C16 172°; hydrogen bond O1-H···O6 2.14 Å     11.2
5          H20-O1-C2-C3 78°; O1-C2-C3-C4 -55°; C2-C3-C4-C5 -64°; C3-C4-C5-O6 -117°; C2-C3-C15-C16 -58°; hydrogen bond O1-H···N13 2.01 Å  14.1

OC[C@@H](C[C@H]1OCSc2nncnc21)c1ccsc1:

conformer  shape                                                                                                                       energy above the lowest (kJ/mol)
1          H20-O1-C2-C3 -62°; O1-C2-C3-C4 -62°; C2-C3-C4-C5 -174°; C3-C4-C5-O6 62°; C2-C3-C15-C16 89°                                  0.0
2          H20-O1-C2-C3 -70°; O1-C2-C3-C4 -63°; C2-C3-C4-C5 -180°; C3-C4-C5-O6 60°; C2-C3-C15-C16 -75°                                 0.8
3          H20-O1-C2-C3 -79°; O1-C2-C3-C4 50°; C2-C3-C4-C5 57°; C3-C4-C5-O6 -65°; C2-C3-C15-C16 -30°; hydrogen bond O1-H···O6 2.10 Å   1.4
4          H20-O1-C2-C3 -80°; O1-C2-C3-C4 58°; C2-C3-C4-C5 67°; C3-C4-C5-O6 123°; C2-C3-C15-C16 170°; hydrogen bond O1-H···N13 2.03 Å  3.0
5          H20-O1-C2-C3 -60°; O1-C2-C3-C4 -61°; C2-C3-C4-C5 -173°; C3-C4-C5-O6 66°; C2-C3-C15-C16 81°                                  4.0